Effects of one substituent (calculated, gas phase, 298.15 K, machine-learned potential, ±0.02 eV)

Deprotonation enthalpy

substituent: molecule, product, deprotonation enthalpy (eV)
carboxy: NC(C(=O)O)C(=O)NCC(=O)O, NC(C(=O)O)C(=O)[N-]CC(=O)O, 14.171
acetoxy: CC(=O)OCNC(=O)C(N)C(=O)O, CC(=O)OC[N-]C(=O)C(N)C(=O)O, 14.631
dimethylamino: CN(C)CNC(=O)C(N)C(=O)O, CN(C)C[N-]C(=O)C(N)C(=O)O, 14.693
cyclopropyl: NC(C(=O)O)C(=O)NCC1CC1, NC(C(=O)O)C(=O)[N-]CC1CC1, 14.705
methoxy: COCNC(=O)C(N)C(=O)O, COC[N-]C(=O)C(N)C(=O)O, 14.730

Proton affinity

substituent: molecule, product, proton affinity (eV)
trifluoromethyl: CC(C)(C)c1nc(C(F)(F)F)co1, CC(C)(C)c1[nH+]c(C(F)(F)F)co1, 9.125
methoxy: COc1coc(C(C)(C)C)n1, COc1coc(C(C)(C)C)[nH+]1, 9.663
methyl: Cc1coc(C(C)(C)C)n1, Cc1coc(C(C)(C)C)[nH+]1, 9.734
hydroxymethyl: CC(C)(C)c1nc(CO)co1, CC(C)(C)c1[nH+]c(CO)co1, 9.738
isopropyl: CC(C)c1coc(C(C)(C)C)n1, CC(C)c1coc(C(C)(C)C)[nH+]1, 9.802